**Calculated geometry of CN(C)[C@@H]1CC[C@@H]2C[C@@H](SC[C@H]3CCC[C@@H]3[N+](=O)[O-])CN[C@H]2S1, C16H29N3O2S2 (isolated molecules, Å, at the energy minimum)**

Rotational constants (GHz): 0.590, 0.087, 0.085

52
CN(C)[C@@H]1CC[C@@H]2C[C@@H](SC[C@H]3CCC[C@@H]3[N+](=O)[O-])CN[C@H]2S1 C16H29N3O2S2
C 3.837 -4.005 2.964
N 4.097 -2.735 2.306
C 5.152 -2.868 1.317
C 2.936 -2.072 1.774
C 1.874 -1.792 2.822
C 0.860 -0.753 2.341
C 0.467 -0.890 0.864
C -0.919 -0.286 0.637
C -1.429 -0.460 -0.789
S -0.493 0.485 -2.032
C -0.660 2.175 -1.415
C -2.086 2.638 -1.118
C -2.128 4.152 -0.871
C -2.204 4.788 -2.273
C -2.707 3.674 -3.219
C -2.993 2.467 -2.340
N -4.410 2.452 -1.834
O -4.797 1.399 -1.349
O -5.069 3.479 -1.892
C -1.330 -1.939 -1.178
N -0.011 -2.520 -0.977
C 0.475 -2.341 0.383
S 2.158 -3.036 0.377
H 4.770 -4.363 3.394
H 3.123 -3.873 3.773
H 3.451 -4.768 2.277
H 5.345 -1.900 0.857
H 4.904 -3.585 0.523
H 6.063 -3.206 1.810
H 3.285 -1.129 1.349
H 1.362 -2.723 3.069
H 2.369 -1.440 3.728
H 1.260 0.251 2.498
H -0.036 -0.828 2.960
H 1.188 -0.354 0.240
H -0.915 0.765 0.937
H -1.632 -0.790 1.299
H -2.475 -0.150 -0.854
H -0.209 2.793 -2.194
H -0.056 2.304 -0.517
H -2.475 2.072 -0.272
H -1.265 4.491 -0.299
H -3.021 4.401 -0.299
H -1.228 5.147 -2.595
H -2.878 5.641 -2.275
H -3.587 3.966 -3.785
H -1.935 3.387 -3.932
H -2.862 1.504 -2.826
H -1.616 -2.081 -2.220
H -2.043 -2.494 -0.564
H 0.659 -2.103 -1.614
H -0.166 -2.943 1.037